Calculated vibrations (isolated molecules, harmonic)

CC(=O)Nc1ccc2cc(F)ccc2c1NOC#N, C13H10FN3O2:

Harmonic vibrations (cm^-1): 33, 35, 54, 70, 86, 90, 116, 132, 169, 188, 223, 261, 278, 321, 348, 392, 403, 423, 471, 487, 504, 514, 515, 561, 574, 592, 607, 620, 653, 684, 709, 737, 754, 782, 825, 835, 844, 895, 908, 964, 971, 994, 1003, 1017, 1048, 1065, 1089, 1116, 1165, 1173, 1200, 1255, 1273, 1289, 1312, 1366, 1384, 1400, 1408, 1418, 1443, 1480, 1495, 1510, 1542, 1571, 1628, 1655, 1682, 1776, 2273, 3048, 3121, 3177, 3185, 3186, 3206, 3217, 3257, 3524, 3592
Zero-point energy: 557.3 kJ/mol
Entropy at 298.15 K (vibrations below 60 cm^-1 counted as 60): 551.4 J/(mol K)
Rotational constants (GHz): 0.720, 0.231, 0.180

BrC1CCN(C2CC2)CC1, C8H14BrN:

Harmonic vibrations (cm^-1): 60, 99, 150, 182, 220, 235, 253, 346, 395, 452, 456, 494, 522, 727, 766, 806, 829, 841, 875, 910, 932, 986, 1007, 1021, 1043, 1050, 1071, 1076, 1122, 1135, 1144, 1174, 1202, 1213, 1215, 1222, 1244, 1288, 1299, 1322, 1330, 1374, 1377, 1391, 1408, 1427, 1460, 1480, 1495, 1500, 1511, 1515, 2912, 2917, 3055, 3056, 3057, 3083, 3087, 3089, 3110, 3116, 3148, 3153, 3238, 3250
Zero-point energy: 555.8 kJ/mol
Entropy at 298.15 K (vibrations below 60 cm^-1 counted as 60): 414.4 J/(mol K)
Rotational constants (GHz): 3.333, 0.360, 0.340

NC(=O)/C(=C/S)C1CC1, C6H9NOS:

Harmonic vibrations (cm^-1): 56, 91, 146, 166, 194, 232, 242, 308, 316, 378, 462, 531, 586, 618, 701, 763, 810, 830, 870, 901, 910, 938, 1001, 1062, 1074, 1095, 1099, 1135, 1143, 1209, 1224, 1295, 1371, 1418, 1474, 1514, 1614, 1641, 1746, 2720, 3136, 3141, 3155, 3201, 3230, 3250, 3612, 3753
Zero-point energy: 373.0 kJ/mol
Entropy at 298.15 K (vibrations below 60 cm^-1 counted as 60): 409.3 J/(mol K)
Rotational constants (GHz): 1.787, 1.135, 0.726

CO[C@@H]1CCCN[C@H](OC(F)(F)F)SC1, C8H14F3NO2S:

Harmonic vibrations (cm^-1): 31, 42, 49, 66, 103, 144, 153, 183, 211, 225, 242, 259, 296, 345, 354, 421, 448, 455, 468, 480, 564, 582, 608, 624, 661, 690, 716, 758, 812, 827, 854, 878, 946, 965, 982, 1001, 1026, 1072, 1112, 1148, 1149, 1175, 1184, 1193, 1215, 1237, 1245, 1262, 1266, 1287, 1309, 1318, 1344, 1354, 1381, 1392, 1401, 1414, 1430, 1454, 1481, 1483, 1488, 1498, 1506, 1513, 1517, 2957, 2999, 3028, 3042, 3052, 3057, 3076, 3078, 3094, 3100, 3104, 3132, 3139, 3590
Zero-point energy: 608.6 kJ/mol
Entropy at 298.15 K (vibrations below 60 cm^-1 counted as 60): 519.1 J/(mol K)
Rotational constants (GHz): 1.140, 0.273, 0.243

CN(C)/C=C(\O)CC(C)(C)C, C9H19NO:

Harmonic vibrations (cm^-1): 19, 46, 73, 100, 171, 200, 233, 249, 257, 265, 273, 290, 300, 352, 386, 398, 411, 413, 442, 497, 597, 690, 735, 766, 792, 885, 918, 926, 948, 954, 959, 966, 1054, 1058, 1060, 1082, 1122, 1176, 1186, 1217, 1234, 1243, 1283, 1309, 1317, 1345, 1374, 1400, 1404, 1416, 1431, 1440, 1468, 1473, 1485, 1488, 1492, 1493, 1503, 1506, 1510, 1512, 1518, 1523, 1737, 2964, 2968, 3020, 3023, 3026, 3031, 3078, 3078, 3080, 3094, 3097, 3098, 3103, 3106, 3122, 3129, 3133, 3135, 3623
Zero-point energy: 713.4 kJ/mol
Entropy at 298.15 K (vibrations below 60 cm^-1 counted as 60): 476.3 J/(mol K)
Rotational constants (GHz): 2.219, 0.525, 0.511

CC(=O)OB(O)[C@@H]1CC[C@@H](OC(=O)c2ccccc2)C1, C14H17BO5:

Harmonic vibrations (cm^-1): 14, 23, 29, 40, 55, 72, 78, 90, 107, 110, 149, 175, 190, 225, 262, 303, 341, 389, 404, 411, 429, 465, 486, 504, 562, 596, 624, 665, 673, 688, 700, 721, 724, 800, 817, 825, 832, 855, 868, 878, 898, 935, 959, 959, 968, 995, 1002, 1006, 1014, 1019, 1038, 1047, 1071, 1076, 1080, 1097, 1108, 1143, 1174, 1193, 1195, 1202, 1240, 1265, 1286, 1290, 1305, 1317, 1334, 1335, 1336, 1348, 1349, 1361, 1401, 1414, 1462, 1477, 1482, 1485, 1485, 1486, 1511, 1530, 1633, 1652, 1769, 1778, 3041, 3043, 3056, 3066, 3076, 3101, 3111, 3113, 3128, 3140, 3184, 3185, 3194, 3204, 3213, 3219, 3676
Zero-point energy: 786.2 kJ/mol
Entropy at 298.15 K (vibrations below 60 cm^-1 counted as 60): 602.0 J/(mol K)
Rotational constants (GHz): 0.903, 0.123, 0.113